Acidities, computed (gas phase, 298.15 K, ±2 kJ/mol)

CN(C)CC=CCN:

ion formed	atom	deprotonation enthalpy (kJ/mol)
CN(C)CC=CC[NH-]	N	1640.1

N#CNC1CC1CCO:

ion formed	atom	deprotonation enthalpy (kJ/mol)
N#C[N-]C1CC1CCO	N	1427.0